Isomers, computed (gas phase, 298.15 K)

**C14H20 (±3 kJ/mol)**

{"isomer": "C[C@H]1CCC[C@@H](Cc2ccccc2)C1", "enthalpy_above_the_lowest_of_these_kj_per_mol": 0}
{"isomer": "CC[C@H]1CCC[C@@H](c2ccccc2)C1", "enthalpy_above_the_lowest_of_these_kj_per_mol": 6}
{"isomer": "CC[C@H]1CCCC[C@@H]1c1ccccc1", "enthalpy_above_the_lowest_of_these_kj_per_mol": 7}
{"isomer": "CC(C)[C@H]1CC[C@@H](c2ccccc2)C1", "enthalpy_above_the_lowest_of_these_kj_per_mol": 25}
{"isomer": "CC(C)[C@H]1CCC[C@@H]1c1ccccc1", "enthalpy_above_the_lowest_of_these_kj_per_mol": 25}
{"isomer": "CC[C@H]1CCC[C@@H]1Cc1ccccc1", "enthalpy_above_the_lowest_of_these_kj_per_mol": 27}

**C7H12O3 (±1.9 kJ/mol)**

{"isomer": "CC(=O)[C@H](C)CCC(=O)O", "enthalpy_above_the_lowest_of_these_kj_per_mol": 0}
{"isomer": "CC(=O)O[C@H]1CCCCO1", "enthalpy_above_the_lowest_of_these_kj_per_mol": 45}
{"isomer": "O=C1CC[C@H](O)C[C@H]1CO", "enthalpy_above_the_lowest_of_these_kj_per_mol": 71}
{"isomer": "O=C(O)[C@H]1CC[C@@H]1CCO", "enthalpy_above_the_lowest_of_these_kj_per_mol": 87}
{"isomer": "CC/C=C/C(=O)OCOC", "enthalpy_above_the_lowest_of_these_kj_per_mol": 140}
{"isomer": "CCC(=O)/C=C\\[C@H](O)CO", "enthalpy_above_the_lowest_of_these_kj_per_mol": 144}
{"isomer": "C=C[C@H](OC)OC/C=C\\O", "enthalpy_above_the_lowest_of_these_kj_per_mol": 273}
{"isomer": "COC/C=C(\\O)C[C@H]1CO1", "enthalpy_above_the_lowest_of_these_kj_per_mol": 291}

**C11H14N2O2 (±1 kJ/mol)**

{"isomer": "CCCC(=O)O/N=C/c1ccc(N)cc1", "enthalpy_above_the_lowest_of_these_kj_per_mol": 0}
{"isomer": "CCCC(=O)O/N=C\\c1ccc(N)cc1", "enthalpy_above_the_lowest_of_these_kj_per_mol": 7}

**C15H23N (±1.1 kJ/mol)**

{"isomer": "CC(C)(C)[C@H]1CCC[C@@H](c2ccccc2)N1", "enthalpy_above_the_lowest_of_these_kj_per_mol": 0}
{"isomer": "CC(C)(C)[C@H]1CCC[C@H](c2ccccc2)N1", "enthalpy_above_the_lowest_of_these_kj_per_mol": 16}

**C12H22F3NO3SSi (±1.3 kJ/mol)**

{"isomer": "CO[C@H](OC(F)(F)F)[Si](C)(C)[C@H]1CS[C@H]2N[C@@H](C)O[C@H]2C1", "enthalpy_above_the_lowest_of_these_kj_per_mol": 0}
{"isomer": "CO[C@H](OC(F)(F)F)[Si](C)(C)[C@H]1CS[C@@H]2N[C@H](C)O[C@H]2C1", "enthalpy_above_the_lowest_of_these_kj_per_mol": 5}
{"isomer": "CO[C@H](OC(F)(F)F)[Si](C)(C)[C@H]1CS[C@H]2N[C@H](C)O[C@@H]2C1", "enthalpy_above_the_lowest_of_these_kj_per_mol": 10}
{"isomer": "CO[C@H](OC(F)(F)F)[Si](C)(C)[C@H]1CS[C@H]2N[C@@H](C)O[C@@H]2C1", "enthalpy_above_the_lowest_of_these_kj_per_mol": 19}

**C9H14N2 (±0.9 kJ/mol)**

{"isomer": "CN(/C=C/C1CC1)CCC#N", "enthalpy_above_the_lowest_of_these_kj_per_mol": 0}
{"isomer": "CN(/C=C\\C1CC1)CCC#N", "enthalpy_above_the_lowest_of_these_kj_per_mol": 12}